## Vibrations (computed, isolated molecules, harmonic)

### CC(=O)NCc1nc(F)n[nH]1, C5H7FN4O

Vibrational wavenumbers, cm⁻¹: 44, 60, 86, 129, 173, 213, 301, 310, 391, 405, 463, 523, 618, 639, 649, 713, 746, 767, 807, 869, 999, 1032, 1037, 1064, 1073, 1117, 1183, 1262, 1308, 1319, 1388, 1411, 1423, 1471, 1480, 1494, 1505, 1554, 1583, 1595, 1727, 3061, 3080, 3145, 3155, 3157, 3602, 3667
Zero-point energy: 357.7 kJ/mol
Entropy at 298.15 K (vibrations below 60 cm^-1 counted as 60): 420.5 J/(mol K)
Rotational constants (GHz): 3.029, 0.572, 0.534

### CCOCC[C@H]1CNC[C@H](C=O)C1, C10H19NO2

Vibrational wavenumbers, cm⁻¹: 21, 45, 49, 83, 97, 107, 154, 189, 237, 250, 278, 286, 298, 355, 396, 439, 444, 485, 576, 605, 686, 778, 796, 824, 847, 869, 884, 901, 931, 950, 977, 1022, 1037, 1045, 1067, 1102, 1127, 1145, 1154, 1156, 1165, 1169, 1189, 1207, 1247, 1265, 1274, 1302, 1307, 1319, 1340, 1345, 1358, 1370, 1385, 1401, 1404, 1422, 1425, 1429, 1440, 1481, 1485, 1492, 1493, 1502, 1509, 1510, 1513, 1534, 1781, 2914, 2920, 2952, 2982, 3002, 3010, 3016, 3021, 3026, 3044, 3050, 3065, 3068, 3081, 3092, 3101, 3129, 3136, 3544
Zero-point energy: 753.1 kJ/mol
Entropy at 298.15 K (vibrations below 60 cm^-1 counted as 60): 498.0 J/(mol K)
Rotational constants (GHz): 1.621, 0.327, 0.298